Computed geometry (isolated molecules, Å, at the energy minimum)

CC(=O)O[C@@H](CC=O)Cc1ccc(C#N)cc1, C13H13NO3:

Rotational constants (GHz): 0.716, 0.262, 0.215

30
C13H13NO3
C 2.8920 2.4618 -0.6700
C -1.1695 0.6861 -0.2165
H 3.4368 0.4372 -0.7892
C -1.9381 -0.4049 -0.6202
C -3.0366 -0.8148 0.1223
C 1.3180 0.5029 -0.4291
O 1.2208 -0.9118 -0.6866
C -4.5126 -0.5427 2.0594
C 1.9427 -1.7148 0.1225
H -0.0486 0.8196 -2.0394
C 2.5770 1.0487 -1.0748
H 2.5113 1.0058 -2.1663
C 1.6968 -3.1567 -0.2037
H 0.1457 2.1972 -0.9493
H 1.9752 -3.3504 -1.2375
O 2.6783 -1.3030 0.9815
H 0.6367 -3.3777 -0.0984
H -2.8823 1.4907 2.6099
N -5.4320 -0.8746 2.6805
H 2.2785 -3.7819 0.4636
H 3.8115 2.8839 -1.1105
H -1.6722 -0.9374 -1.5230
C -1.5179 1.3620 0.9541
H -3.6333 -1.6577 -0.1946
O 2.2205 3.1193 0.0888
C 0.0442 1.1138 -0.9925
C -3.3750 -0.1290 1.2896
C -2.6118 0.9631 1.7070
H -0.9259 2.2096 1.2743
H 1.3695 0.6559 0.6479

CC(=O)O[C@@H](CC=O)Cc1ccccc1, C12H14O3:

Rotational constants (GHz): 0.834, 0.431, 0.313

29
C12H14O3
C 0.1069 1.0366 2.8399
C -0.1988 -1.2089 -2.1779
C 0.1277 -1.5116 0.2974
H 2.8537 1.1317 -2.4210
O -2.9682 -1.8054 0.2673
H 1.0255 2.3881 4.1962
C 1.2182 1.9714 3.2145
O 0.3851 0.4048 1.6842
H -0.9963 -1.0769 2.0759
H -1.3567 0.7792 -0.3248
C 1.6411 -0.0775 -1.1322
H -3.7057 -0.0572 -0.3830
H -1.0491 -1.8764 -2.1117
H 1.5262 0.6248 -4.4481
H -0.4286 -0.8862 -4.2864
C 1.2489 0.1951 -3.4962
H 1.2772 2.7709 2.4780
C -1.7285 0.2359 0.5487
C 0.5384 -0.9274 -1.0274
H 2.2209 0.1483 -0.2478
C 1.9944 0.4792 -2.3561
H 2.1681 1.4422 3.2044
C 0.1511 -0.6521 -3.4044
H 1.0034 -1.8695 0.8403
C -0.6058 -0.5379 1.2144
C -2.8869 -0.6102 0.1100
H -0.5332 -2.3611 0.1348
H -2.1229 0.9835 1.2417
O -0.9059 0.8665 3.4694

CC(=O)OC[C@@H](CC=O)[N+](=O)[O-], C6H9NO5:

Rotational constants (GHz): 1.042, 0.851, 0.575

21
C6H9NO5
H -1.1438 -3.2822 -1.2511
O -0.6927 1.9454 2.2630
N 1.0045 1.4315 -1.5789
C -0.7180 -1.6486 0.0413
O 2.1081 0.9130 -1.5528
H 1.2805 -0.0679 0.7960
C 0.1792 1.4368 -0.3149
H 0.6755 0.6999 3.0443
C -0.4044 -3.0073 -0.5025
C 1.0010 0.9806 0.8696
C -1.0672 0.6108 -0.5818
C 0.2651 1.2173 2.1635
H -1.5998 1.0222 -1.4328
H -1.6936 0.6157 0.3057
O -0.7268 -0.7301 -0.9494
H 1.9383 1.5397 0.9179
H -0.1344 2.4714 -0.1904
H -0.4010 -3.7276 0.3069
H 0.5669 -2.9842 -0.9924
O -0.9257 -1.3815 1.1967
O 0.4884 1.9448 -2.5580

CC(=O)OC[C@@H](CC=O)c1ccc([N+](=O)[O-])cc1, C12H13NO5:

Rotational constants (GHz): 1.085, 0.175, 0.164

31
C12H13NO5
H -0.3275 -0.9222 1.0003
H -2.3076 0.7192 -0.6099
O 3.1775 -0.2966 -4.9936
C -1.9446 -0.2345 -0.2157
C -0.2080 1.2010 0.9127
H 1.8653 -1.4373 0.3756
O -2.6169 -1.1363 1.9163
C -1.7651 1.0509 4.2291
H -2.5679 0.3365 4.0516
C 2.6569 -1.1741 -1.5957
C 1.2480 0.0660 -3.1333
C -0.4944 -0.1470 0.2520
C 0.5053 -0.3346 -0.8617
C 1.6952 -1.0193 -0.6076
H -3.9816 -0.6215 0.5423
C -2.9198 -0.6901 0.8373
C 0.2984 0.2096 -2.1308
O 4.4367 -1.4051 -3.6233
H -2.1773 2.0543 4.1735
H -2.0458 -0.9513 -1.0380
O 0.2932 0.2219 3.2983
H -0.3951 2.0121 0.2099
H -1.3274 0.8650 5.2035
H -0.6134 0.7487 -2.3486
C 2.4119 -0.6275 -2.8454
H 3.5771 -1.7063 -1.4153
H 0.8242 1.2425 1.2536
N 3.4192 -0.7889 -3.9012
C -0.7282 0.8439 3.1719
H 1.1008 0.4771 -4.1192
O -1.0892 1.4439 2.0113

CC(=O)OC[C@@H](CC=O)c1cccs1, C10H12O3S:

Rotational constants (GHz): 1.240, 0.349, 0.317

26
C10H12O3S
O -1.5695 -1.8701 -1.3733
C 1.5348 3.6703 -0.7297
C 0.3092 1.7635 -0.1958
H 1.4794 -0.2612 1.0954
H -0.6780 -3.9894 -0.1836
C 1.2986 2.2895 -0.9787
C 0.3945 -0.3355 1.0888
H 0.6789 5.1746 0.6291
C 0.1940 -3.9465 0.4673
C -2.2255 -1.0502 -0.7788
H 1.8357 1.7002 -1.7074
S -0.3320 2.9679 0.8608
C 0.7422 -2.5556 0.4111
H -0.0111 0.1280 1.9869
H 0.2466 -0.1640 -1.0318
H -2.1406 0.3858 0.7761
O 0.0021 -1.7096 1.1666
H -0.1177 -4.1964 1.4778
C -1.6922 0.2370 -0.2110
H 0.9447 -4.6427 0.1107
H -2.1076 1.0293 -0.8429
C 0.7212 4.1702 0.2441
H -3.3130 -1.1962 -0.6511
H 2.2703 4.2628 -1.2509
C -0.1684 0.3426 -0.1594
O 1.7035 -2.2042 -0.2205

CC(C)(C)[C@@H](CC=O)CC1CC1, C11H20O:

Rotational constants (GHz): 1.249, 0.650, 0.513

32
C11H20O
H 1.8635 0.2274 -0.4249
C -0.5508 -2.7148 -0.8402
O 1.5253 -0.9202 2.5404
C -2.3054 -0.9871 -0.9557
C -0.1139 -0.4630 0.1906
C -0.2538 -0.7488 -2.3417
H -1.0591 -3.2548 -1.6401
H 2.0755 2.4957 2.1428
H -0.2428 1.5395 -0.6247
C 2.0713 -0.6046 1.5111
C -0.7919 -1.2106 -0.9871
H 3.1479 -0.3531 1.5116
C 1.4112 -0.5774 0.1582
H -0.0949 3.7466 2.4091
C 0.0898 1.7391 1.4658
H 1.7371 -1.5052 -0.3226
C 1.3837 2.4930 1.3140
H -2.5729 0.0363 -1.2143
H -0.7624 -1.2832 -3.1455
H -0.4205 0.3173 -2.4982
H -0.9388 -3.0780 0.1124
C -0.5210 1.0122 0.2941
H 1.8434 2.5123 0.3363
H -0.0550 1.2603 2.4254
H 0.5055 -2.9763 -0.8944
C 0.0859 3.2385 1.4746
H 0.8143 -0.9454 -2.4402
H -0.4505 -0.9590 1.1066
H -0.3103 3.7360 0.6007
H -1.6056 1.0818 0.3798
H -2.7132 -1.2086 0.0323
H -2.7916 -1.6461 -1.6761